Calculated proton affinities of COc1ccc(C(C)=O)cn1 (gas phase, 298.15 K, ±0.5 kcal/mol):

| ion formed | atom | proton affinity (kcal/mol) |
| --- | --- | --- |
| COc1ccc(C(C)=O)c[nH+]1 | N | 219.4 |
| C[OH+]c1ccc(C(C)=O)cn1 | O | 181.9 |